## Conformers (calculated, gas phase, atoms numbered as in the SMILES, hydrogens last, ±0.1 kcal/mol)

### CC#CN1C[C@@H]1c1ccc(C#N)cc1

conformer  shape             relative energy (kcal/mol)
1          C5-C6-C7-C8 126°  0.00
2          C5-C6-C7-C8 164°  1.79

### C#C[C@@](O)(C#N)CO

conformer  shape                                                                                     relative energy (kcal/mol)
1          C2-C3-O4-H10 -161°; C2-C3-C7-O8 174°; C3-C7-O8-H13 79°; hydrogen bond O4-H···O8 2.21 Å    0.00
2          C2-C3-O4-H10 -78°; C2-C3-C7-O8 67°; C3-C7-O8-H13 -74°; hydrogen bond O4-H···O8 2.23 Å     0.70
3          C2-C3-O4-H10 59°; C2-C3-C7-O8 180°; C3-C7-O8-H13 -58°                                     0.86
4          C2-C3-O4-H10 44°; C2-C3-C7-O8 60°; C3-C7-O8-H13 58°                                       1.01
5          C2-C3-O4-H10 -165°; C2-C3-C7-O8 174°; C3-C7-O8-H13 -180°; hydrogen bond O4-H···O8 2.16 Å  1.98

13
C#C[C@@](O)(C#N)CO conformer 1, 0.00 kcal/mol
C -0.046 2.690 0.494
C -0.251 1.532 0.241
C -0.420 0.109 -0.051
O -1.583 -0.367 0.576
C -0.503 -0.106 -1.521
N -0.507 -0.375 -2.646
C 0.803 -0.681 0.454
O 0.570 -2.062 0.292
H 0.112 3.717 0.716
H -1.487 -1.328 0.612
H 0.894 -0.492 1.520
H 1.704 -0.344 -0.059
H 0.716 -2.294 -0.629

13
C#C[C@@](O)(C#N)CO conformer 2, 0.70 kcal/mol
C 0.648 0.954 -2.118
C 0.626 0.506 -1.001
C 0.502 -0.079 0.347
O 1.078 -1.361 0.417
C 1.186 0.778 1.333
N 1.658 1.476 2.123
C -0.992 -0.163 0.719
O -1.622 -1.094 -0.130
H 0.704 1.358 -3.099
H 0.435 -1.955 0.011
H -1.067 -0.553 1.731
H -1.447 0.826 0.668
H -1.711 -0.694 -1.000

13
C#C[C@@](O)(C#N)CO conformer 3, 0.86 kcal/mol
C 1.580 2.003 0.605
C 0.745 1.172 0.359
C -0.252 0.136 0.069
O -0.969 -0.254 1.226
C -1.191 0.628 -0.968
N -1.934 1.029 -1.756
C 0.446 -1.144 -0.413
O -0.480 -2.156 -0.688
H 2.315 2.740 0.820
H -1.413 0.516 1.594
H 1.153 -1.424 0.371
H 0.989 -0.933 -1.330
H -0.988 -2.312 0.113

13
C#C[C@@](O)(C#N)CO conformer 4, 1.01 kcal/mol
C 0.663 -2.296 0.656
C 0.329 -1.242 0.183
C -0.058 0.040 -0.416
O 1.050 0.698 -1.005
C -1.119 -0.186 -1.425
N -1.959 -0.332 -2.206
C -0.592 1.026 0.637
O 0.379 1.299 1.605
H 0.953 -3.223 1.087
H 1.561 0.057 -1.505
H -1.449 0.587 1.139
H -0.908 1.924 0.101
H 1.150 1.648 1.149

### OCCc1ccccc1CC[C@@H]1SC[C@@H]1OCO

conformer  shape                                                                                                                             relative energy (kcal/mol)
1          H19-O1-C2-C3 60°; O1-C2-C3-C4 -65°; C2-C3-C4-C5 -79°; C8-C9-C10-C11 -102°; C9-C10-C11-C12 -177°; hydrogen bond O18-H···O1 1.88 Å  0.00
2          H19-O1-C2-C3 60°; O1-C2-C3-C4 -63°; C2-C3-C4-C5 90°; C8-C9-C10-C11 96°; C9-C10-C11-C12 -61°                                       3.43
3          H19-O1-C2-C3 65°; O1-C2-C3-C4 179°; C2-C3-C4-C5 88°; C8-C9-C10-C11 -52°; C9-C10-C11-C12 -66°                                      5.96
4          H19-O1-C2-C3 72°; O1-C2-C3-C4 65°; C2-C3-C4-C5 78°; C8-C9-C10-C11 97°; C9-C10-C11-C12 -61°                                        6.04
5          H19-O1-C2-C3 -21°; O1-C2-C3-C4 -58°; C2-C3-C4-C5 -25°; C8-C9-C10-C11 67°; C9-C10-C11-C12 92°; hydrogen bond O1-H···O16 1.92 Å     6.33

### OCCc1ccccc1CC[C@@H]1SC[C@H]1OCO

conformer  shape                                                                                                                                                           relative energy (kcal/mol)
1          H19-O1-C2-C3 59°; O1-C2-C3-C4 -62°; C2-C3-C4-C5 91°; C8-C9-C10-C11 93°; C9-C10-C11-C12 175°                                                                     0.00
2          H19-O1-C2-C3 46°; O1-C2-C3-C4 60°; C2-C3-C4-C5 81°; C8-C9-C10-C11 -34°; C9-C10-C11-C12 -151°; hydrogen bond O1-H···O16 2.07 Å; hydrogen bond O18-H···O1 1.99 Å  1.07
3          H19-O1-C2-C3 -64°; O1-C2-C3-C4 65°; C2-C3-C4-C5 83°; C8-C9-C10-C11 -29°; C9-C10-C11-C12 -73°                                                                    1.76
4          H19-O1-C2-C3 -68°; O1-C2-C3-C4 -64°; C2-C3-C4-C5 93°; C8-C9-C10-C11 -39°; C9-C10-C11-C12 -76°                                                                   2.37
5          H19-O1-C2-C3 67°; O1-C2-C3-C4 -170°; C2-C3-C4-C5 -51°; C8-C9-C10-C11 75°; C9-C10-C11-C12 64°; hydrogen bond O1-H···O16 2.05 Å                                   2.95